## Calculated geometry (gas phase, Å, at the energy minimum)

19
C5H10N2O2
H -1.8090 1.3816 0.5948
N 0.1163 -0.2458 2.8548
C -0.5169 -0.1792 0.2952
H 2.2144 0.2550 0.8415
N -1.1298 1.0885 -0.0960
H -2.4239 -1.0827 0.7141
C 0.7326 -0.4429 -0.5549
H 2.7825 0.0775 -0.8274
C -1.5738 -1.2686 0.0482
H 1.0092 -1.4922 -0.4423
H -2.1162 -0.3422 -1.5220
H -0.4194 1.8057 -0.1723
C 1.9424 0.3974 -0.2073
H 2.3842 2.3022 -0.1825
C -0.1546 -0.2176 1.7299
O 1.6377 1.7684 -0.4575
H 0.4558 -0.2852 -1.5960
O -1.9652 -1.2688 -1.2995
H -1.1663 -2.2511 0.2794

Structure: N#C[C@](N)(CO)CCO